Bonds broken and formed, calculated (isolated molecules, 298.15 K, bond dissociation enthalpies in kcal/mol, machine-learned potential, ±0.4 kcal/mol)

CC#CCCBr + hydrogen chloride (Cl) → CC#CC(Cl)CBr + hydrogen ([H][H]); broken C-H in CC#CCCBr 87.7, Cl-H in hydrogen chloride (Cl) 103.0; formed C-Cl in CC#CC(Cl)CBr 68.9, H-H in hydrogen ([H][H]) 104.1; ΔH 190.7 - 173.0 = 17.7 kcal/mol

CSc1ccncc1S + methane (C) → methanethiol (CS) + CSc1ccncc1; broken S-C in CSc1ccncc1S 86.8, C-H in methane (C) 104.7; formed S-C in methanethiol (CS) 74.4, C-H in CSc1ccncc1 112.7; ΔH 191.5 - 187.1 = 4.4 kcal/mol

COCC1CCO1 + hydrogen ([H][H]) → methanol (CO) + CC1CCO1; broken O-C in COCC1CCO1 85.2, H-H in hydrogen ([H][H]) 104.1; formed O-H in methanol (CO) 104.7, C-H in CC1CCO1 101.8; ΔH 189.3 - 206.5 = -17.2 kcal/mol